Tautomeric equilibria, computed (isolated molecules, 298.15 K, machine-learned potential, ±1.7 kJ/mol):

tautomer A,tautomer B,ΔH (A to B) (kJ/mol),ΔG (A to B) (kJ/mol)
CC(C)CCCC=CO,CC(C)CCCCC=O,-35.3,-36.5
CC(C)CCCC=[N+]([O-])O,CC(C)CCCC[N+](=O)[O-],-50.9,-51.5
CCCC=C(O)N=[N+]=[N-],CCCCC(=O)N=[N+]=[N-],-86.3,-86.0
CCCC=C(O)OO,CCCCC(=O)OO,-113.0,-108.8